## Enthalpies of homolysis (calculated, isolated molecules, 298.15 K, machine-learned potential, ±2 kJ/mol)

### CC(=O)OC(Cc1ccc(Cl)cc1)C(=O)O

bond  radicals formed                                         enthalpy of homolysis (kJ/mol)
C-C   methyl radical, [CH3] + O=[C]OC(Cc1ccc(Cl)cc1)C(=O)O    404
C-O   acetyl radical, C[C]=O + [O]C(Cc1ccc(Cl)cc1)C(=O)O      423
C-O   CC([O])=O + O=C(O)[CH]Cc1ccc(Cl)cc1                     341
C-C   CC(=O)O[CH]C(=O)O + [CH2]c1ccc(Cl)cc1                   300
C-C   [CH2]C(OC(C)=O)C(=O)O + Clc1cc[c]cc1                    439
C-Cl  CC(=O)OC(Cc1cc[c]cc1)C(=O)O + chlorine atom, [Cl]       406
C-C   CC(=O)O[CH]Cc1ccc(Cl)cc1 + O=[C]O                       375
C-O   CC(=O)OC([C]=O)Cc1ccc(Cl)cc1 + hydroxyl radical, [OH]   458
C-H   [CH2]C(=O)OC(Cc1ccc(Cl)cc1)C(=O)O + hydrogen atom, [H]  414
C-H   CC(=O)O[C](Cc1ccc(Cl)cc1)C(=O)O + hydrogen atom, [H]    388
C-H   CC(=O)OC([CH]c1ccc(Cl)cc1)C(=O)O + hydrogen atom, [H]   376
C-H   CC(=O)OC(Cc1[c]cc(Cl)cc1)C(=O)O + hydrogen atom, [H]    472
C-H   CC(=O)OC(Cc1c[c]c(Cl)cc1)C(=O)O + hydrogen atom, [H]    479
O-H   CC(=O)OC(Cc1ccc(Cl)cc1)C([O])=O + hydrogen atom, [H]    464

### CC(=O)OC(Cc1ccco1)C(=O)O

bond  radicals formed                                    enthalpy of homolysis (kJ/mol)
C-C   methyl radical, [CH3] + O=[C]OC(Cc1ccco1)C(=O)O    403
C-O   acetyl radical, C[C]=O + [O]C(Cc1ccco1)C(=O)O      419
C-O   CC([O])=O + O=C(O)[CH]Cc1ccco1                     343
C-C   CC(=O)O[CH]C(=O)O + [CH2]c1ccco1                   286
C-C   [CH2]C(OC(C)=O)C(=O)O + [c]1ccco1                  473
C-C   CC(=O)O[CH]Cc1ccco1 + O=[C]O                       376
C-O   CC(=O)OC([C]=O)Cc1ccco1 + hydroxyl radical, [OH]   457
C-H   [CH2]C(=O)OC(Cc1ccco1)C(=O)O + hydrogen atom, [H]  413
C-H   CC(=O)O[C](Cc1ccco1)C(=O)O + hydrogen atom, [H]    390
C-H   CC(=O)OC([CH]c1ccco1)C(=O)O + hydrogen atom, [H]   361
C-H   CC(=O)OC(Cc1[c]cco1)C(=O)O + hydrogen atom, [H]    503
C-H   CC(=O)OC(Cc1c[c]co1)C(=O)O + hydrogen atom, [H]    502
C-H   CC(=O)OC(Cc1cc[c]o1)C(=O)O + hydrogen atom, [H]    502
O-H   CC(=O)OC(Cc1ccco1)C([O])=O + hydrogen atom, [H]    464

### CC(B(O)O)C(=O)O

bond  radicals formed                           enthalpy of homolysis (kJ/mol)
C-C   methyl radical, [CH3] + O=C(O)[CH]B(O)O   347
C-B   C[CH]C(=O)O + O[B]O                       411
B-O   CC([B]O)C(=O)O + hydroxyl radical, [OH]   629
C-C   C[CH]B(O)O + O=[C]O                       374
C-O   CC([C]=O)B(O)O + hydroxyl radical, [OH]   460
C-H   [CH2]C(B(O)O)C(=O)O + hydrogen atom, [H]  422
C-H   C[C](B(O)O)C(=O)O + hydrogen atom, [H]    366
O-H   CC(B([O])O)C(=O)O + hydrogen atom, [H]    488
O-H   CC(B(O)O)C([O])=O + hydrogen atom, [H]    461

### CC(C#N)C(=O)O

bond  radicals formed                         enthalpy of homolysis (kJ/mol)
C-C   methyl radical, [CH3] + N#C[CH]C(=O)O   336
C-C   C[CH]C(=O)O + [C]#N                     454
C-C   C[CH]C#N + O=[C]O                       334
C-O   CC([C]=O)C#N + hydroxyl radical, [OH]   459
C-H   [CH2]C(C#N)C(=O)O + hydrogen atom, [H]  434
C-H   C[C](C#N)C(=O)O + hydrogen atom, [H]    362
O-H   CC(C#N)C([O])=O + hydrogen atom, [H]    465

### CC(C(=O)O)C(=O)O

bond  radicals formed                            enthalpy of homolysis (kJ/mol)
C-C   methyl radical, [CH3] + O=C(O)[CH]C(=O)O   343
C-C   C[CH]C(=O)O + O=[C]O                       341
C-O   CC([C]=O)C(=O)O + hydroxyl radical, [OH]   455
C-H   [CH2]C(C(=O)O)C(=O)O + hydrogen atom, [H]  428
C-H   C[C](C(=O)O)C(=O)O + hydrogen atom, [H]    365
O-H   CC(C([O])=O)C(=O)O + hydrogen atom, [H]    461

### CC(C(=O)O)C(C)(C)C

bond  radicals formed                              enthalpy of homolysis (kJ/mol)
C-C   methyl radical, [CH3] + CC(C)(C)[CH]C(=O)O   344
C-C   C[CH]C(C)(C)C + O=[C]O                       379
C-O   CC([C]=O)C(C)(C)C + hydroxyl radical, [OH]   453
C-C   C[CH]C(=O)O + tert-butyl radical, C[C](C)C   324
C-C   C[C](C)C(C)C(=O)O + methyl radical, [CH3]    359
C-H   [CH2]C(C(=O)O)C(C)(C)C + hydrogen atom, [H]  424
C-H   C[C](C(=O)O)C(C)(C)C + hydrogen atom, [H]    385
O-H   CC(C([O])=O)C(C)(C)C + hydrogen atom, [H]    455
C-H   [CH2]C(C)(C)C(C)C(=O)O + hydrogen atom, [H]  427

### CC(C(=O)O)C(F)(F)F

bond  radicals formed                              enthalpy of homolysis (kJ/mol)
C-C   methyl radical, [CH3] + O=C(O)[CH]C(F)(F)F   374
C-C   C[CH]C(F)(F)F + O=[C]O                       370
C-O   CC([C]=O)C(F)(F)F + hydroxyl radical, [OH]   454
C-C   C[CH]C(=O)O + F[C](F)F                       373
C-F   CC([C](F)F)C(=O)O + fluorine atom, [F]       529
C-H   [CH2]C(C(=O)O)C(F)(F)F + hydrogen atom, [H]  432
C-H   C[C](C(=O)O)C(F)(F)F + hydrogen atom, [H]    401
O-H   CC(C([O])=O)C(F)(F)F + hydrogen atom, [H]    463

### CC(C(=O)O)C1CCC1

bond  radicals formed                            enthalpy of homolysis (kJ/mol)
C-C   methyl radical, [CH3] + O=C(O)[CH]C1CCC1   345
C-C   C[CH]C1CCC1 + O=[C]O                       381
C-O   CC([C]=O)C1CCC1 + hydroxyl radical, [OH]   456
C-C   C[CH]C(=O)O + [CH]1CCC1                    348
C-H   [CH2]C(C(=O)O)C1CCC1 + hydrogen atom, [H]  428
C-H   C[C](C(=O)O)C1CCC1 + hydrogen atom, [H]    378
O-H   CC(C([O])=O)C1CCC1 + hydrogen atom, [H]    457
C-H   CC([C]1CCC1)C(=O)O + hydrogen atom, [H]    412
C-H   CC(C(=O)O)C1[CH]CC1 + hydrogen atom, [H]   422
C-H   CC(C(=O)O)C1C[CH]C1 + hydrogen atom, [H]   419